## Bonds broken and formed, calculated (gas phase, 298.15 K, bond dissociation enthalpies in kJ/mol, from a machine-learned potential, ±2 kJ/mol)

CS(=O)(=O)CBC1CC1 + OO → CS(=O)(=O)O + OCBC1CC1
Broken: S-C in CS(=O)(=O)CBC1CC1 278.5, O-O in OO 209.5
Formed: S-O in CS(=O)(=O)O 378.3, C-O in OCBC1CC1 353.8
ΔH = 488.0 - 732.1 = -244.1 kJ/mol

O=[N+]([O-])c1cc(Br)c(O)o1 + F → O=[N+]([O-])c1cc(Br)c(F)o1 + O
Broken: C-O in O=[N+]([O-])c1cc(Br)c(O)o1 509.6, F-H in F 570.3
Formed: C-F in O=[N+]([O-])c1cc(Br)c(F)o1 547.3, O-H in O 496.4
ΔH = 1079.9 - 1043.7 = 36.2 kJ/mol